Relaxed molecules, calculated positions (Å). Atoms in the order of the SMILES, hydrogens last

## C#CC[C@@H](Cl)C[C@H]1CO1

18
C#CC[C@@H](Cl)C[C@H]1CO1
C 1.743 -1.401 2.394
C 1.254 -1.703 1.335
C 0.667 -2.033 0.037
C 0.360 -0.778 -0.775
Cl -0.214 -1.304 -2.395
C -0.683 0.111 -0.124
C -0.882 1.398 -0.865
C -1.067 2.659 -0.152
O 0.193 2.336 -0.748
H 2.179 -1.149 3.328
H -0.253 -2.602 0.178
H 1.355 -2.664 -0.524
H 1.271 -0.212 -0.954
H -1.628 -0.433 -0.054
H -0.341 0.334 0.889
H -1.279 1.316 -1.870
H -1.601 3.471 -0.627
H -1.072 2.653 0.930

Bonds of each atom but hydrogen, with their lengths:
C1: C2 1.205, H10 1.061
C2: C1 1.205, C3 1.462
C3: C2 1.462, C4 1.526, H11 1.091, H12 1.089
C4: C3 1.526, Cl5 1.797, C6 1.517, H13 1.087
Cl5: C4 1.797
C6: C4 1.517, C7 1.498, H14 1.093, H15 1.092
C7: C6 1.498, C8 1.460, O9 1.431, H16 1.084
C8: C7 1.460, O9 1.431, H17 1.082, H18 1.082
O9: C7 1.431, C8 1.431

Triple bond: C1#C2

C4 [C@@H]: H13, Cl5, C6 clockwise seen from C3

## Nc1ccc(/C(Cc2cccs2)=N/O)cc1

28
Nc1ccc(/C(Cc2cccs2)=N/O)cc1
N 4.156 -2.245 -0.318
C 2.875 -1.784 -0.023
C 2.312 -2.009 1.237
C 1.019 -1.604 1.514
C 0.239 -0.967 0.543
C -1.136 -0.525 0.841
C -2.087 -0.222 -0.288
C -1.936 1.193 -0.773
C -1.614 2.309 -0.053
C -1.571 3.488 -0.850
C -1.858 3.244 -2.161
S -2.181 1.583 -2.431
N -1.451 -0.405 2.079
O -2.779 0.027 2.245
C 0.803 -0.751 -0.715
C 2.102 -1.150 -0.995
H 4.763 -2.330 0.480
H 4.609 -1.766 -1.078
H 2.893 -2.515 1.997
H 0.594 -1.784 2.491
H -3.106 -0.390 0.057
H -1.892 -0.917 -1.105
H -1.416 2.279 1.008
H -1.335 4.468 -0.467
H -1.894 3.945 -2.978
H -2.862 0.042 3.201
H 0.239 -0.243 -1.485
H 2.520 -0.968 -1.977

Bonds of each atom but hydrogen, with their lengths:
N1: C2 1.393, H17 1.006, H18 1.006
C2: N1 1.393, C3 1.398, C16 1.394
C3: C2 1.398, C4 1.383, H19 1.082
C4: C3 1.383, C5 1.399, H20 1.081
C5: C4 1.399, C6 1.475, C15 1.395
C6: C5 1.475, C7 1.507, N13 1.283
C7: C6 1.507, C8 1.503, H21 1.089, H22 1.090
C8: C7 1.503, C9 1.367, S12 1.721
C9: C8 1.367, C10 1.424, H23 1.080
C10: C9 1.424, C11 1.364, H24 1.078
C11: C10 1.364, S12 1.714, H25 1.077
S12: C8 1.721, C11 1.714
N13: C6 1.283, O14 1.406
O14: N13 1.406, H26 0.960
C15: C5 1.395, C16 1.387, H27 1.081
C16: C2 1.394, C15 1.387, H28 1.083

Double bond: C6=N13
Aromatic bonds: C2:C3, C2:C16, C3:C4, C4:C5, C5:C15, C8:C9, C8:S12, C9:C10, C10:C11, C11:S12, C15:C16

C6=N13 E: C5 and O14 on opposite sides

## C(/Oc1ccccc1)=C(\c1cccs1)C1CC1

31
C(/Oc1ccccc1)=C(\c1cccs1)C1CC1
C -0.218 0.271 -0.495
O -1.340 0.307 0.282
C -2.017 -0.875 0.450
C -1.404 -2.118 0.349
C -2.166 -3.266 0.555
C -3.515 -3.175 0.868
C -4.110 -1.920 0.981
C -3.368 -0.768 0.771
C 0.828 1.084 -0.288
C 1.871 1.131 -1.317
C 1.744 0.951 -2.673
C 2.980 1.038 -3.368
C 4.027 1.300 -2.532
S 3.520 1.434 -0.902
C 0.992 1.961 0.899
C 1.974 1.556 1.978
C 0.500 1.561 2.256
H -0.253 -0.415 -1.332
H -0.349 -2.191 0.132
H -1.692 -4.234 0.476
H -4.099 -4.070 1.027
H -5.159 -1.839 1.227
H -3.811 0.214 0.846
H 0.790 0.797 -3.154
H 3.082 0.933 -4.436
H 5.064 1.437 -2.789
H 0.977 3.021 0.676
H 2.453 0.595 1.869
H 2.590 2.330 2.411
H 0.006 0.607 2.346
H 0.104 2.340 2.888

Bonds of each atom but hydrogen, with their lengths:
C1: O2 1.365, C9 1.341, H18 1.083
O2: C1 1.365, C3 1.372
C3: O2 1.372, C4 1.390, C8 1.393
C4: C3 1.390, C5 1.393, H19 1.080
C5: C4 1.393, C6 1.388, H20 1.081
C6: C5 1.388, C7 1.393, H21 1.080
C7: C6 1.393, C8 1.386, H22 1.080
C8: C3 1.393, C7 1.386, H23 1.080
C9: C1 1.341, C10 1.466, C15 1.485
C10: C9 1.466, C11 1.374, S14 1.727
C11: C10 1.374, C12 1.421, H24 1.079
C12: C11 1.421, C13 1.365, H25 1.078
C13: C12 1.365, S14 1.712, H26 1.077
S14: C10 1.727, C13 1.712
C15: C9 1.485, C16 1.514, C17 1.498, H27 1.083
C16: C15 1.514, C17 1.500, H28 1.079, H29 1.080
C17: C15 1.498, C16 1.500, H30 1.078, H31 1.078

Double bond: C1=C9
Aromatic bonds: C3:C4, C3:C8, C4:C5, C5:C6, C6:C7, C7:C8, C10:C11, C10:S14, C11:C12, C12:C13, C13:S14

C1=C9 E: O2 and C10 on opposite sides

## C=C[C@H](C[C@H](C=C)C(F)F)c1ccc(F)cc1

32
C=C[C@H](C[C@H](C=C)C(F)F)c1ccc(F)cc1
C 2.046 2.943 -0.811
C 1.136 2.036 -1.162
C 0.731 0.870 -0.306
C 1.141 -0.447 -0.980
C 0.778 -1.675 -0.142
C 1.537 -1.718 1.152
C 0.961 -1.725 2.352
C 1.020 -2.951 -0.919
F 0.275 -2.962 -2.058
F 2.324 -3.040 -1.304
C -0.754 0.913 -0.008
C -1.207 1.149 1.288
C -2.567 1.195 1.581
C -3.467 1.000 0.552
F -4.783 1.039 0.822
C -3.060 0.761 -0.748
C -1.698 0.719 -1.018
H 2.305 3.764 -1.465
H 2.553 2.886 0.144
H 0.641 2.121 -2.124
H 1.262 0.948 0.645
H 2.217 -0.431 -1.159
H 0.659 -0.523 -1.956
H -0.293 -1.660 0.078
H 2.618 -1.739 1.071
H 1.550 -1.754 3.258
H -0.116 -1.695 2.456
H 0.779 -3.849 -0.352
H -0.488 1.298 2.082
H -2.926 1.378 2.583
H -3.798 0.612 -1.522
H -1.374 0.527 -2.033

Bonds of each atom but hydrogen, with their lengths:
C1: C2 1.332, H18 1.081, H19 1.083
C2: C1 1.332, C3 1.502, H20 1.085
C3: C2 1.502, C4 1.535, C11 1.515, H21 1.092
C4: C3 1.535, C5 1.530, H22 1.091, H23 1.091
C5: C4 1.530, C6 1.501, C8 1.513, H24 1.093
C6: C5 1.501, C7 1.331, H25 1.084
C7: C6 1.331, H26 1.081, H27 1.082
C8: C5 1.513, F9 1.361, F10 1.363, H28 1.089
F9: C8 1.361
F10: C8 1.363
C11: C3 1.515, C12 1.393, C17 1.396
C12: C11 1.393, C13 1.392, H29 1.081
C13: C12 1.392, C14 1.381, H30 1.080
C14: C13 1.381, F15 1.344, C16 1.383
F15: C14 1.344
C16: C14 1.383, C17 1.389, H31 1.080
C17: C11 1.396, C16 1.389, H32 1.083

Double bonds: C1=C2, C6=C7
Aromatic bonds: C11:C12, C11:C17, C12:C13, C13:C14, C14:C16, C16:C17

C3 [C@H]: H21, C4, C11 anticlockwise seen from C2
C5 [C@H]: H24, C6, C8 anticlockwise seen from C4